Computed positions (Å), relaxed molecules. Atoms in the order of the SMILES, hydrogens last

Positions:
C1 2.432 -1.909 -2.299
C2 1.085 -1.765 -1.646
O3 0.183 -2.572 -1.787
N4 0.909 -0.659 -0.865
C5 -0.412 -0.373 -0.379
N6 -0.940 -1.349 0.564
C7 -1.087 -0.480 1.602
O8 -1.543 -0.563 2.710
C9 -0.469 0.664 0.762
S10 -1.531 2.074 0.420
C11 -1.490 2.701 2.098
O12 -0.727 2.985 -0.428
H13 2.364 -1.531 -3.319
H14 2.688 -2.962 -2.345
H15 3.210 -1.361 -1.773
H16 1.594 0.076 -0.866
H17 -1.099 -0.182 -1.204
H18 -1.210 -2.307 0.415
H19 0.497 1.030 1.109
H20 -0.464 2.977 2.336
H21 -1.858 1.927 2.769
H22 -2.131 3.579 2.126

SMILES: CC(=O)N[C@H]1NC(=O)[C@@H]1[S@@](C)=O

---

Positions:
C1 0.182 -1.973 -1.833
C2 -0.112 -0.512 -2.049
O3 0.105 0.031 -3.110
C4 -0.735 0.269 -0.897
C5 -2.214 -0.036 -0.859
C6 -2.903 -0.204 0.272
C7 -2.295 -0.061 1.637
C8 -0.932 0.614 1.572
C9 -0.087 -0.012 0.459
C10 1.324 0.463 0.479
C11 2.102 1.142 -0.403
C12 3.388 1.282 0.218
C13 3.289 0.677 1.424
O14 2.038 0.170 1.604
H15 0.372 -2.449 -2.790
H16 -0.643 -2.466 -1.318
H17 1.069 -2.068 -1.204
H18 -0.601 1.323 -1.157
H19 -2.719 -0.107 -1.814
H20 -3.959 -0.436 0.212
H21 -2.970 0.511 2.276
H22 -2.204 -1.049 2.100
H23 -0.411 0.523 2.524
H24 -1.050 1.680 1.362
H25 -0.083 -1.094 0.627
H26 1.808 1.491 -1.378
H27 4.260 1.765 -0.184
H28 3.977 0.526 2.234

SMILES: CC(=O)[C@H]1C=CCC[C@@H]1c1ccco1